Computed geometry and vibrations (isolated molecules, Å, at the energy minimum)

**CC(=O)[C@@H](C[N+](=O)[O-])C(=O)O, C5H7NO5**

Vibrational wavenumbers, cm⁻¹: 36, 45, 76, 79, 134, 151, 163, 257, 278, 341, 383, 515, 531, 567, 585, 634, 646, 704, 727, 819, 917, 948, 980, 1039, 1060, 1129, 1162, 1200, 1258, 1266, 1334, 1366, 1396, 1408, 1418, 1465, 1477, 1486, 1616, 1786, 1824, 3050, 3095, 3118, 3126, 3170, 3180, 3766
Zero-point energy: 82.5 kcal/mol
Entropy at 298.15 K (vibrations below 60 cm^-1 counted as 60): 445.1 J/(mol K)
Rotational constants (GHz): 1.584, 0.855, 0.655

18
CC(=O)[C@@H](C[N+](=O)[O-])C(=O)O
O -1.430 0.704 -1.909
H -1.355 -1.958 -0.960
C -1.055 -1.982 0.088
O -1.453 0.014 1.341
C 1.595 0.060 0.843
H 2.656 -1.191 1.740
O 1.920 -1.217 1.114
C 0.106 1.587 -0.379
H -1.846 -2.416 0.690
H -0.304 2.071 0.503
N -0.938 1.723 -1.443
H 0.702 -0.386 -1.024
H 0.966 2.151 -0.725
O -1.228 2.858 -1.770
C 0.423 0.136 -0.109
H -0.146 -2.577 0.163
C -0.786 -0.578 0.529
O 2.172 1.004 1.308

**CC(=O)[C@@H](Cc1ccc(C(F)(F)F)cc1)C(=O)O, C12H11F3O3**

Vibrational wavenumbers, cm⁻¹: 4, 26, 32, 41, 50, 58, 106, 148, 161, 170, 184, 230, 249, 332, 336, 362, 407, 408, 422, 466, 517, 530, 568, 584, 604, 616, 622, 646, 654, 707, 754, 771, 811, 836, 855, 864, 927, 974, 979, 996, 1003, 1038, 1051, 1088, 1093, 1128, 1155, 1175, 1178, 1205, 1207, 1227, 1237, 1274, 1332, 1340, 1351, 1358, 1359, 1390, 1396, 1450, 1472, 1485, 1489, 1560, 1628, 1669, 1780, 1828, 3038, 3056, 3076, 3113, 3130, 3168, 3174, 3191, 3210, 3211, 3770
Zero-point energy: 134.5 kcal/mol
Entropy at 298.15 K (vibrations below 60 cm^-1 counted as 60): 561.1 J/(mol K)
Rotational constants (GHz): 1.044, 0.174, 0.166

29
CC(=O)[C@@H](Cc1ccc(C(F)(F)F)cc1)C(=O)O
H 1.914 -2.319 4.294
H -1.528 -1.282 1.498
O 1.916 -1.935 3.408
H -0.394 2.225 1.094
H 2.327 -0.808 -0.433
O 0.256 -2.843 0.490
C -0.643 1.705 0.178
H 2.578 -2.572 -0.506
C 0.547 -0.877 1.801
C -0.987 1.737 -2.198
C -1.283 -0.307 -0.967
C -0.660 2.403 -1.022
C -0.953 0.345 0.221
H -1.521 -1.362 -0.947
C -0.880 -0.408 1.522
H 3.096 -1.627 0.921
F -2.289 2.975 -3.715
C 0.663 -1.482 3.182
O -0.218 -1.560 3.992
C 0.993 -1.927 0.770
C -1.058 2.493 -3.490
F -0.226 3.541 -3.504
C 2.341 -1.735 0.144
C -1.301 0.383 -2.173
H 1.243 -0.036 1.764
H -0.421 3.456 -1.045
F -0.748 1.724 -4.539
H -1.556 -0.128 -3.089
H -1.208 0.223 2.347

**CC(=O)C[C@@H](C(=O)O)C(F)(F)F, C6H7F3O3**

Vibrational wavenumbers, cm⁻¹: 33, 47, 66, 80, 118, 122, 155, 233, 264, 313, 345, 356, 462, 502, 532, 546, 586, 617, 656, 672, 760, 813, 842, 908, 941, 983, 1070, 1121, 1143, 1178, 1210, 1218, 1250, 1290, 1322, 1345, 1394, 1412, 1432, 1457, 1474, 1487, 1778, 1822, 3046, 3063, 3109, 3117, 3122, 3168, 3768
Zero-point energy: 84.0 kcal/mol
Entropy at 298.15 K (vibrations below 60 cm^-1 counted as 60): 464.7 J/(mol K)
Rotational constants (GHz): 1.328, 0.692, 0.560

19
CC(=O)C[C@@H](C(=O)O)C(F)(F)F
C -0.008 0.018 -0.789
H -0.517 -0.352 -1.681
H -1.049 -1.219 0.644
F -2.167 1.770 -0.028
H -0.146 0.336 3.507
F -2.860 -0.106 -0.829
O 1.468 -1.521 0.263
C 2.350 -0.450 -1.676
O -0.624 -0.105 2.793
H 0.207 1.074 -0.953
C 1.298 -0.737 -0.644
C -2.249 0.459 0.220
C -0.204 0.450 1.650
C -0.883 -0.163 0.437
H 3.168 -1.157 -1.580
F -3.046 0.301 1.275
H 2.723 0.563 -1.520
O 0.612 1.329 1.591
H 1.928 -0.491 -2.680

**CC(=O)C[C@@H](C(=O)O)C1CCC1, C9H14O3**

Vibrational wavenumbers, cm⁻¹: 28, 52, 73, 80, 101, 123, 129, 167, 250, 279, 311, 348, 401, 465, 511, 574, 602, 636, 659, 737, 787, 801, 822, 862, 915, 918, 940, 965, 971, 996, 1042, 1066, 1112, 1129, 1155, 1173, 1202, 1206, 1226, 1245, 1259, 1266, 1273, 1294, 1296, 1320, 1377, 1391, 1403, 1434, 1450, 1475, 1483, 1486, 1491, 1518, 1776, 1806, 3037, 3042, 3044, 3050, 3066, 3070, 3078, 3092, 3114, 3114, 3124, 3137, 3163, 3767
Zero-point energy: 138.3 kcal/mol
Entropy at 298.15 K (vibrations below 60 cm^-1 counted as 60): 475.0 J/(mol K)
Rotational constants (GHz): 1.424, 0.612, 0.487

26
CC(=O)C[C@@H](C(=O)O)C1CCC1
O 2.387 0.980 0.491
C -0.667 0.873 -0.658
C 0.677 -1.162 -0.071
O 1.315 -1.639 2.173
C 2.271 -3.078 0.532
O 0.847 1.961 1.786
H -1.072 3.098 -0.465
H 1.626 2.488 2.004
C -2.581 1.613 -1.293
H -0.136 -1.796 -0.437
H 3.146 -2.667 0.026
H 2.590 -3.679 1.378
H -3.627 1.735 -1.021
H -2.422 2.024 -2.289
H -2.439 -0.362 -0.364
C 0.120 0.157 0.432
H -0.008 1.096 -1.501
C 1.253 1.039 0.893
H 1.351 -0.997 -0.914
C -1.964 0.204 -1.168
C 1.414 -1.935 1.002
H -1.907 -0.418 -2.059
H 1.735 -3.692 -0.192
H -0.535 -0.015 1.287
H -1.863 2.055 0.729
C -1.512 2.117 -0.300

**CC(=O)C[C@@H](C(=O)O)c1ccc(C#N)cc1, C12H11NO3**

Vibrational wavenumbers, cm⁻¹: 32, 38, 48, 57, 74, 101, 121, 128, 147, 204, 242, 270, 310, 347, 408, 442, 452, 465, 523, 549, 565, 588, 608, 636, 664, 700, 742, 787, 807, 830, 857, 866, 898, 929, 976, 981, 996, 1041, 1065, 1110, 1131, 1170, 1192, 1199, 1211, 1222, 1245, 1268, 1319, 1322, 1349, 1384, 1403, 1426, 1445, 1451, 1474, 1486, 1546, 1612, 1659, 1776, 1808, 2282, 3043, 3048, 3093, 3110, 3116, 3166, 3184, 3188, 3210, 3211, 3768
Zero-point energy: 130.3 kcal/mol
Entropy at 298.15 K (vibrations below 60 cm^-1 counted as 60): 528.5 J/(mol K)
Rotational constants (GHz): 1.204, 0.253, 0.239

27
CC(=O)C[C@@H](C(=O)O)c1ccc(C#N)cc1
C 1.533 0.501 0.381
H -1.386 -0.159 3.479
H -1.931 -2.925 -2.350
H 0.718 -1.344 1.125
C -2.288 0.408 -1.806
C -0.651 -0.536 -0.299
O 2.544 -0.091 2.452
C -0.322 0.267 2.010
N -4.193 -1.144 -4.306
H -1.233 1.533 -0.324
C -3.430 -1.013 -3.444
H -2.852 1.254 -2.171
H 3.240 2.621 1.353
C -0.860 -1.789 -0.872
H 4.463 1.492 1.974
H -0.311 -2.644 -0.502
C -1.376 0.559 -0.774
C 3.672 1.626 1.243
O -0.956 -0.643 2.762
H 4.072 1.554 0.232
C 0.359 -0.365 0.814
C -2.485 -0.852 -2.377
H 1.195 1.504 0.116
H 1.999 0.079 -0.513
C -1.770 -1.953 -1.908
C 2.589 0.608 1.463
O -0.342 1.449 2.242

**CC(=O)C[C@@H](C(=O)O)c1ccc(N)cc1, C11H13NO3**

Vibrational wavenumbers, cm⁻¹: 31, 37, 57, 58, 77, 107, 121, 166, 202, 232, 279, 298, 330, 365, 400, 416, 459, 477, 508, 551, 588, 616, 633, 640, 662, 718, 744, 804, 817, 831, 846, 854, 898, 927, 955, 975, 978, 1034, 1064, 1093, 1114, 1146, 1169, 1191, 1201, 1211, 1245, 1270, 1307, 1318, 1343, 1359, 1385, 1403, 1427, 1446, 1474, 1474, 1487, 1559, 1634, 1657, 1675, 1774, 1804, 3042, 3046, 3091, 3105, 3116, 3164, 3168, 3169, 3183, 3186, 3565, 3667, 3772
Zero-point energy: 141.8 kcal/mol
Entropy at 298.15 K (vibrations below 60 cm^-1 counted as 60): 517.4 J/(mol K)
Rotational constants (GHz): 1.215, 0.313, 0.292

28
CC(=O)C[C@@H](C(=O)O)c1ccc(N)cc1
C -0.954 1.590 0.862
O 1.785 1.702 -1.770
C 1.547 0.427 -1.422
H -5.095 1.081 -0.616
H 3.018 -3.375 -0.004
H -4.834 2.268 0.515
H -3.372 -0.439 -1.342
N -4.583 1.342 0.211
C -3.206 1.125 0.122
C 3.267 -2.765 0.866
C 1.044 0.310 -0.002
H 0.888 -1.846 -0.068
C -2.696 0.133 -0.719
C 1.366 -1.075 0.538
H 4.335 -2.814 1.050
H -0.959 -0.886 -1.432
C 2.854 -1.345 0.590
H 1.564 1.063 0.587
C -0.441 0.600 0.030
C -1.333 -0.123 -0.762
H -0.280 2.172 1.477
H -2.694 2.623 1.572
C -2.317 1.851 0.914
O 3.663 -0.460 0.415
H 2.072 1.683 -2.691
H 2.716 -3.168 1.715
H 0.965 -1.179 1.549
O 1.680 -0.496 -2.187